# Computed bonds broken and formed (gas phase, 298.15 K, bond dissociation enthalpies in kJ/mol, machine-learned potential, ±2 kJ/mol)

CC(C)(C)CC(=O)CO + water (O) -> methanol (CO) + CC(C)CC(=O)CO
Broken: C-C in CC(C)(C)CC(=O)CO 361.6, O-H in water (O) 496.4
Formed: C-O in methanol (CO) 384.1, C-H in CC(C)CC(=O)CO 404.9
ΔH = 858.0 - 789.0 = 69.0 kJ/mol